Electron affinities of radicals (calculated, isolated molecules, 298.15 K, ±0.4 kcal/mol)

radical: anion, electron affinity (kcal/mol)
- [NH]c1ncccn1: [NH-]c1ncccn1, 55.9
- [NH]Nc1cccs1: [NH-]Nc1cccs1, 16.6
- N[N]c1cccs1: N[N-]c1cccs1, 25.3
- C=CCN(C)C(=O)[CH]C#N: C=CCN(C)C(=O)[CH-]C#N, 61.8
- C[N]Cc1cnc(Br)o1: C[N-]Cc1cnc(Br)o1, 29.7